Electron affinities of radicals (calculated, isolated molecules, 298.15 K, ±0.02 eV)

radical	anion	electron affinity (eV)
c1coc(C2CN=N[N]2)c1	c1coc(C2CN=N[N-]2)c1	2.331
c1csc(C2CN=N[N]2)c1	c1csc(C2CN=N[N-]2)c1	2.383